Computed vibrations (gas phase, harmonic)

O=C(CCCl)O/N=C/CO, C5H8ClNO3:

Vibrational wavenumbers, cm⁻¹: 33, 36, 66, 70, 112, 146, 157, 250, 286, 292, 321, 377, 462, 577, 681, 723, 786, 802, 888, 919, 967, 994, 1029, 1058, 1095, 1145, 1162, 1172, 1271, 1290, 1310, 1325, 1341, 1393, 1467, 1472, 1503, 1508, 1704, 1840, 3013, 3039, 3069, 3112, 3114, 3142, 3176, 3774
Zero-point energy: 355.7 kJ/mol
Entropy at 298.15 K (vibrations below 60 cm^-1 counted as 60): 453.1 J/(mol K)
Rotational constants (GHz): 5.302, 0.321, 0.305

O=C(CCCl)O/N=C\OC(F)(F)F, C5H5ClF3NO3:

Vibrational wavenumbers, cm⁻¹: 20, 23, 48, 48, 76, 97, 136, 153, 186, 259, 285, 414, 432, 451, 544, 566, 587, 632, 643, 695, 751, 786, 822, 874, 910, 952, 1011, 1029, 1094, 1121, 1172, 1181, 1234, 1262, 1291, 1310, 1334, 1372, 1396, 1472, 1503, 1730, 1850, 3072, 3113, 3116, 3176, 3235
Zero-point energy: 295.9 kJ/mol
Entropy at 298.15 K (vibrations below 60 cm^-1 counted as 60): 494.1 J/(mol K)
Rotational constants (GHz): 1.645, 0.206, 0.189

O=C(CCCl)O/N=C\Oc1ccccc1, C10H10ClNO3:

Vibrational wavenumbers, cm⁻¹: 16, 33, 43, 72, 94, 109, 117, 140, 164, 235, 288, 303, 417, 420, 478, 523, 550, 553, 557, 605, 622, 703, 728, 772, 788, 791, 841, 861, 913, 921, 933, 984, 1000, 1006, 1020, 1027, 1045, 1094, 1098, 1153, 1170, 1174, 1188, 1206, 1267, 1297, 1306, 1323, 1351, 1358, 1395, 1460, 1493, 1501, 1530, 1643, 1647, 1722, 1825, 3083, 3115, 3125, 3178, 3189, 3196, 3201, 3205, 3213, 3219
Zero-point energy: 494.0 kJ/mol
Entropy at 298.15 K (vibrations below 60 cm^-1 counted as 60): 509.0 J/(mol K)
Rotational constants (GHz): 1.943, 0.151, 0.144

O=C(CCCl)O/N=C\c1ccc([N+](=O)[O-])cc1, C10H9ClN2O4:

Vibrational wavenumbers, cm⁻¹: 14, 22, 50, 54, 83, 94, 106, 116, 141, 184, 229, 252, 297, 310, 370, 416, 438, 518, 527, 553, 572, 579, 618, 641, 699, 739, 767, 787, 789, 843, 851, 871, 876, 912, 939, 991, 991, 1009, 1027, 1034, 1093, 1130, 1134, 1171, 1171, 1210, 1214, 1290, 1306, 1328, 1347, 1376, 1385, 1396, 1442, 1459, 1502, 1532, 1587, 1646, 1650, 1678, 1831, 3083, 3114, 3124, 3163, 3177, 3190, 3234, 3238, 3268
Zero-point energy: 489.1 kJ/mol
Entropy at 298.15 K (vibrations below 60 cm^-1 counted as 60): 540.8 J/(mol K)
Rotational constants (GHz): 1.652, 0.119, 0.111

O=C(CCCl)O/N=C\c1ccco1, C8H8ClNO3:

Vibrational wavenumbers, cm⁻¹: 20, 62, 65, 94, 110, 120, 145, 205, 239, 274, 308, 503, 528, 556, 567, 607, 644, 678, 755, 770, 787, 837, 854, 890, 902, 905, 930, 970, 992, 1027, 1045, 1094, 1116, 1166, 1171, 1189, 1234, 1273, 1294, 1306, 1344, 1395, 1424, 1459, 1502, 1516, 1609, 1682, 1823, 3083, 3114, 3124, 3177, 3193, 3267, 3290, 3298
Zero-point energy: 403.9 kJ/mol
Entropy at 298.15 K (vibrations below 60 cm^-1 counted as 60): 470.9 J/(mol K)
Rotational constants (GHz): 2.522, 0.233, 0.214

O=C(CCCl)O/N=C/c1cccs1, C8H8ClNO2S:

Vibrational wavenumbers, cm⁻¹: 23, 41, 61, 95, 101, 117, 134, 211, 231, 268, 304, 347, 419, 514, 554, 574, 583, 585, 680, 724, 727, 765, 788, 807, 847, 874, 893, 922, 970, 1011, 1027, 1067, 1093, 1102, 1168, 1171, 1239, 1273, 1292, 1306, 1346, 1393, 1399, 1459, 1472, 1501, 1564, 1659, 1824, 3081, 3114, 3123, 3138, 3177, 3213, 3231, 3254
Zero-point energy: 393.9 kJ/mol
Entropy at 298.15 K (vibrations below 60 cm^-1 counted as 60): 485.3 J/(mol K)
Rotational constants (GHz): 1.119, 0.245, 0.202